## Reaction enthalpies from bond strengths (computed, gas phase, 298.15 K, bond dissociation enthalpies in kcal/mol, machine-learned potential, ±0.5 kcal/mol)

O=C1NCC1CO + hydrogen peroxide (OO) -> water (O) + O=C1NCC1C(O)O: ΔH -73.7 kcal/mol
  broken: H-C in O=C1NCC1CO 94.5, O-O in hydrogen peroxide (OO) 50.1
  formed: H-O in water (O) 118.6, C-O in O=C1NCC1C(O)O 99.7

C#CCC1CCC(=O)N1 + hydrogen chloride (Cl) -> chloromethylacetylene (C#CCCl) + O=C1CCCN1: ΔH 14.1 kcal/mol
  broken: C-C in C#CCC1CCC(=O)N1 73.7, Cl-H in hydrogen chloride (Cl) 103.0
  formed: C-Cl in chloromethylacetylene (C#CCCl) 69.6, C-H in O=C1CCCN1 93.0

CC(C)C1CCC(=O)N1 + hydrogen peroxide (OO) -> CC(O)C1CCC(=O)N1 + methanol (CO): ΔH -49.5 kcal/mol
  broken: C-C in CC(C)C1CCC(=O)N1 88.8, O-O in hydrogen peroxide (OO) 50.1
  formed: C-O in CC(O)C1CCC(=O)N1 96.6, C-O in methanol (CO) 91.8

CP(C)C1CCC(=O)N1 + hydrogen bromide (Br) -> O=C1CCC(Br)N1 + CPC: ΔH 5.2 kcal/mol
  broken: C-P in CP(C)C1CCC(=O)N1 65.2, Br-H in hydrogen bromide (Br) 87.2
  formed: C-Br in O=C1CCC(Br)N1 67.1, P-H in CPC 80.1